**Computed bonds broken and formed (gas phase, 298.15 K, bond dissociation enthalpies in kJ/mol, machine-learned potential, ±1.8 kJ/mol)**

Oc1cc(F)no1 + [H][H] → Fc1ccon1 + O; broken C-O in Oc1cc(F)no1 501.4, H-H in [H][H] 435.4; formed C-H in Fc1ccon1 497.6, O-H in O 496.4; ΔH 936.8 - 994.0 = -57.2 kJ/mol